## Calculated electron affinities of radicals (isolated molecules, 298.15 K, from a machine-learned potential, ±2 kJ/mol)

| radical | anion | electron affinity (kJ/mol) |
| --- | --- | --- |
| CC(C)c1cc2ccc(C[NH])cc2o1 | CC(C)c1cc2ccc(C[NH-])cc2o1 | 98.6 |
| [NH]c1cocc1C=O | [NH-]c1cocc1C=O | 161.0 |
| O=C([CH]S)Nc1ccccc1 | O=C([CH-]S)Nc1ccccc1 | 189.1 |
| N#C[CH]C(O)COP(=O)(O)O | N#C[CH-]C(O)COP(=O)(O)O | 247.1 |
| O=C(C[S])Nc1ccccc1 | O=C(C[S-])Nc1ccccc1 | 277.4 |
| O=C(CS)[N]c1ccccc1 | O=C(CS)[N-]c1ccccc1 | 289.6 |
| [C]#Cc1cc(C(=O)OC)on1 | [C-]#Cc1cc(C(=O)OC)on1 | 363.5 |
| N#CCC(O)COP([O])(=O)O | N#CCC(O)COP(=O)([O-])O | 478.6 |